# Calculated electron affinities of radicals (gas phase, 298.15 K, ±2 kJ/mol)

radical: anion; electron affinity (kJ/mol)
[O]CC=NCBr: [O-]CC=NCBr; 252
[C]#CN1CCC(C=C)C1: [C-]#CN1CCC(C=C)C1; 186
[CH2]C(=O)OC(C)CF: [CH2-]C(=O)OC(C)CF; 192
O=C([CH]Br)C[N+](=O)[O-]: O=C([CH-]Br)C[N+](=O)[O-]; 265
N#C[C]1CCN(CO)C1: N#C[C-]1CCN(CO)C1; 137
N#CC1CCN(C[O])C1: N#CC1CCN(C[O-])C1; 241
[CH2]C(=O)COS(C)(=O)=O: [CH2-]C(=O)COS(C)(=O)=O; 257
CC(=O)[CH]OS(C)(=O)=O: CC(=O)[CH-]OS(C)(=O)=O; 250
[CH2]S(=O)(=O)OCC(C)=O: [CH2-]S(=O)(=O)OCC(C)=O; 263
[C]#CCNS(=O)(=O)CN: [C-]#CCNS(=O)(=O)CN; 381
C#CC[N]S(=O)(=O)CN: C#CC[N-]S(=O)(=O)CN; 314
C#CCNS(=O)(=O)[CH]N: C#CCNS(=O)(=O)[CH-]N; 167
[CH2]S(=O)(=O)C1CCC1: [CH2-]S(=O)(=O)C1CCC1; 217
CS(=O)(=O)[C]1CCC1: CS(=O)(=O)[C-]1CCC1; 177